**Computed tautomers (gas phase, 298.15 K, from a machine-learned potential, ±3 kJ/mol)**

| tautomer A | tautomer B | ΔH (A to B) (kJ/mol) | ΔG (A to B) (kJ/mol) |
| --- | --- | --- | --- |
| S=C1C=CC=C(OCCl)C1 | Sc1cccc(OCCl)c1 | -92 | -92 |
| S=C1C=CC=C(OCc2ccccc2)C1 | Sc1cccc(OCc2ccccc2)c1 | -88 | -89 |
| CC(O)=Nc1cccc(OP(=O)(O)O)c1 | CC(=O)Nc1cccc(OP(=O)(O)O)c1 | -45 | -42 |
| C=C(O)Nc1cccc(OP(=O)(O)O)c1 | CC(=O)Nc1cccc(OP(=O)(O)O)c1 | -105 | -102 |